Geometry, computed (isolated molecules, Å, at the energy minimum)

C=C[C@H]1CC[C@H](OC)C1=O, C8H12O2

Rotational constants (GHz): 2.684, 0.873, 0.708

22
C8H12O2
C -2.178 2.111 -1.541
C -1.444 1.973 -0.439
C -1.098 0.668 0.202
C -1.370 -0.622 -0.572
C -0.406 -1.634 0.058
C 0.879 -0.840 0.226
O 1.724 -1.407 1.183
C 3.060 -0.935 1.104
C 0.380 0.568 0.576
O 1.032 1.440 1.094
H -2.597 1.259 -2.061
H -2.385 3.089 -1.949
H -1.043 2.848 0.059
H -1.613 0.611 1.170
H -1.120 -0.479 -1.625
H -2.409 -0.938 -0.517
H -0.755 -1.933 1.048
H -0.266 -2.530 -0.540
H 1.391 -0.761 -0.747
H 3.627 -1.483 1.850
H 3.116 0.133 1.308
H 3.476 -1.139 0.113

C=C[C@H]1CC[C@@H](OC)C1=O, C8H12O2

Rotational constants (GHz): 1.946, 1.034, 0.905

22
C8H12O2
C 2.537 -1.779 0.013
C 1.495 -1.538 -0.779
C 0.101 -1.277 -0.303
C -0.120 -0.992 1.182
C -1.429 -0.189 1.208
C -1.302 0.751 0.026
O -0.450 1.815 0.417
C -0.345 2.837 -0.560
C -0.549 -0.089 -1.014
O -0.465 0.161 -2.191
H 2.443 -1.807 1.090
H 3.518 -1.956 -0.402
H 1.625 -1.517 -1.854
H -0.527 -2.130 -0.597
H 0.691 -0.372 1.562
H -0.170 -1.897 1.784
H -1.580 0.361 2.134
H -2.283 -0.851 1.052
H -2.247 1.137 -0.367
H -1.331 3.246 -0.793
H 0.110 2.471 -1.481
H 0.278 3.613 -0.127

C=C[C@H]1CC[C@@H](S(C)(=O)=O)C1=O, C8H12O3S

Rotational constants (GHz): 1.564, 0.598, 0.538

24
C8H12O3S
C 2.572 -2.577 0.449
C 1.775 -1.530 0.646
C 0.390 -1.418 0.099
C -0.709 -1.174 1.139
C -1.831 -0.461 0.371
C -1.101 0.444 -0.626
S -0.798 2.047 0.117
C -0.056 2.979 -1.181
O -2.069 2.630 0.429
O 0.174 1.860 1.159
C 0.237 -0.258 -0.883
O 1.023 0.061 -1.739
H 3.567 -2.611 0.867
H 2.249 -3.425 -0.141
H 2.116 -0.685 1.234
H 0.156 -2.317 -0.483
H -0.325 -0.520 1.920
H -1.047 -2.099 1.600
H -2.426 -1.179 -0.193
H -2.506 0.097 1.016
H -1.638 0.633 -1.553
H 0.217 3.932 -0.732
H 0.820 2.450 -1.543
H -0.788 3.125 -1.970

C=C[C@H]1CC[C@H](c2ccco2)C1=O, C11H12O2

Rotational constants (GHz): 2.212, 0.446, 0.416

25
C11H12O2
C -3.197 2.398 -0.914
C -2.401 1.419 -1.340
C -1.019 1.161 -0.833
C -0.565 1.866 0.442
C 0.610 1.013 0.930
C 0.148 -0.429 0.690
C 1.213 -1.443 0.528
C 1.482 -2.627 1.132
C 2.648 -3.154 0.488
C 2.994 -2.249 -0.457
O 2.132 -1.195 -0.449
C -0.767 -0.318 -0.542
O -1.211 -1.245 -1.166
H -2.886 3.100 -0.153
H -4.188 2.522 -1.326
H -2.746 0.733 -2.104
H -0.301 1.393 -1.633
H -1.373 1.844 1.177
H -0.291 2.906 0.277
H 0.868 1.196 1.971
H 1.495 1.212 0.324
H -0.500 -0.752 1.509
H 0.914 -3.071 1.930
H 3.155 -4.078 0.700
H 3.786 -2.202 -1.181

C=C[C@H]1CC[C@@H](c2ccncc2)C1=O, C12H13NO

Rotational constants (GHz): 1.199, 0.460, 0.447

27
C12H13NO
C -3.059 1.373 1.157
C -1.934 1.988 0.798
C -0.561 1.566 1.213
C -0.389 0.208 1.888
C 1.090 -0.126 1.652
C 1.364 0.321 0.216
C 1.074 -0.699 -0.865
C 1.383 -0.395 -2.191
C 1.110 -1.326 -3.182
N 0.558 -2.522 -2.952
C 0.260 -2.803 -1.684
C 0.493 -1.938 -0.619
C 0.413 1.518 0.034
O 0.444 2.297 -0.882
H -3.056 0.503 1.799
H -4.018 1.730 0.815
H -1.972 2.857 0.153
H -0.140 2.340 1.870
H -0.653 0.223 2.943
H -1.026 -0.526 1.391
H 1.328 -1.173 1.828
H 1.706 0.465 2.331
H 2.382 0.682 0.072
H 1.821 0.559 -2.445
H 1.348 -1.104 -4.214
H -0.188 -3.771 -1.504
H 0.219 -2.249 0.379

C=CC[C@H]1CC[C@@H](C(F)(F)F)C1=O, C9H11F3O

Rotational constants (GHz): 1.465, 0.475, 0.447

24
C9H11F3O
C 0.437 2.735 -2.080
C -0.125 1.540 -2.261
C -0.788 0.746 -1.183
C -0.083 -0.604 -0.955
C 1.317 -0.467 -0.358
C 1.083 -0.376 1.156
C -0.047 -1.374 1.409
C -0.883 -1.060 2.621
F -1.548 0.095 2.471
F -1.777 -2.009 2.885
F -0.111 -0.926 3.710
C -0.862 -1.370 0.104
O -1.942 -1.877 -0.045
H 0.429 3.215 -1.111
H 0.904 3.267 -2.896
H -0.102 1.087 -3.247
H -0.805 1.324 -0.255
H -1.825 0.536 -1.450
H -0.102 -1.169 -1.887
H 1.852 0.396 -0.748
H 1.907 -1.357 -0.585
H 0.750 0.627 1.425
H 1.973 -0.596 1.738
H 0.347 -2.384 1.543